# Reaction enthalpies from bond strengths (calculated, gas phase, 298.15 K, bond dissociation enthalpies in kJ/mol, ±3 kJ/mol)

COC1c2ncoc2NC1(N)C(=O)OC(F)(F)F + O → COC1c2ncoc2NC1(N)C(=O)O + OC(F)(F)F; broken C-O in COC1c2ncoc2NC1(N)C(=O)OC(F)(F)F 430.8, O-H in O 496.4; formed C-O in COC1c2ncoc2NC1(N)C(=O)O 459.7, O-H in OC(F)(F)F 500.1; ΔH 927.2 - 959.8 = -32.6 kJ/mol